## Enthalpies of isomers of C16H20N4 (calculated, gas phase, 298.15 K, from a machine-learned potential, ±0.013 eV)

isomer: relative enthalpy (eV)
- c1cc(CN[C@@]23CC[C@H]2CCCN3)c2nnccc2c1: 0.431
- c1cc(CN[C@@]23CC[C@@H]2CCCN3)c2nnccc2c1: 0.000